Conformers (calculated, gas phase, atoms numbered as in the SMILES, hydrogens last, ±0.4 kJ/mol):

CC(=O)O[C@H]1CC[C@H]1c1ccco1:

conformer	shape	relative energy (kJ/mol)
1	C1-C2-O4-C5 173°; C2-O4-C5-C6 -174°; C7-C8-C9-C10 -158°	0.0
2	C1-C2-O4-C5 174°; C2-O4-C5-C6 178°; C7-C8-C9-C10 -1°	2.5
3	C1-C2-O4-C5 175°; C2-O4-C5-C6 179°; C7-C8-C9-C10 28°	5.9
4	C1-C2-O4-C5 175°; C2-O4-C5-C6 179°; C7-C8-C9-C10 -133°	7.8
5	C1-C2-O4-C5 -180°; C2-O4-C5-C6 75°; C7-C8-C9-C10 -141°	7.8

C[S@](=O)CC[C@H](Br)Cc1ccccc1:

conformer	shape	relative energy (kJ/mol)
1	C1-S2-C4-C5 174°; S2-C4-C5-C6 -78°; C4-C5-C6-Br7 -72°; C5-C6-C8-C9 -63°; C6-C8-C9-C10 -53°	0.0
2	C1-S2-C4-C5 173°; S2-C4-C5-C6 -178°; C4-C5-C6-Br7 -65°; C5-C6-C8-C9 -67°; C6-C8-C9-C10 100°	1.8
3	C1-S2-C4-C5 168°; S2-C4-C5-C6 -82°; C4-C5-C6-Br7 -68°; C5-C6-C8-C9 -174°; C6-C8-C9-C10 -112°	2.8
4	C1-S2-C4-C5 168°; S2-C4-C5-C6 -83°; C4-C5-C6-Br7 -67°; C5-C6-C8-C9 50°; C6-C8-C9-C10 87°	4.2
5	C1-S2-C4-C5 51°; S2-C4-C5-C6 55°; C4-C5-C6-Br7 -178°; C5-C6-C8-C9 -175°; C6-C8-C9-C10 -108°	4.8

CC(=O)NC[C@H](CO)c1cccs1:

conformer	shape	relative energy (kJ/mol)
1	C1-C2-N4-C5 -179°; C2-N4-C5-C6 -93°; N4-C5-C6-C7 62°; C5-C6-C7-O8 57°; C6-C7-O8-H23 -81°; hydrogen bond O8-H···O3 1.89 Å	0.0
2	C1-C2-N4-C5 178°; C2-N4-C5-C6 93°; N4-C5-C6-C7 -62°; C5-C6-C7-O8 -56°; C6-C7-O8-H23 81°; hydrogen bond O8-H···O3 1.88 Å	5.9
3	C1-C2-N4-C5 179°; C2-N4-C5-C6 -96°; N4-C5-C6-C7 84°; C5-C6-C7-O8 -63°; C6-C7-O8-H23 73°; hydrogen bond O8-H···O3 1.86 Å	11.2
4	C1-C2-N4-C5 178°; C2-N4-C5-C6 -73°; N4-C5-C6-C7 -53°; C5-C6-C7-O8 -53°; C6-C7-O8-H23 -72°	18.5
5	C1-C2-N4-C5 -173°; C2-N4-C5-C6 71°; N4-C5-C6-C7 -177°; C5-C6-C7-O8 57°; C6-C7-O8-H23 60°	21.0

CC(=O)c1cc(N(C)P(C)C)[nH]n1:

conformer	shape	relative energy (kJ/mol)
1	C1-C2-C4-C5 -179°; C5-C6-N7-C8 2°; C6-N7-P9-C10 -117°	0.0
2	C1-C2-C4-C5 -178°; C5-C6-N7-C8 -1°; C6-N7-P9-C10 -137°	0.1
3	C1-C2-C4-C5 179°; C5-C6-N7-C8 -54°; C6-N7-P9-C10 53°	9.5
4	C1-C2-C4-C5 -178°; C5-C6-N7-C8 -40°; C6-N7-P9-C10 -42°	10.0
5	C1-C2-C4-C5 -179°; C5-C6-N7-C8 -179°; C6-N7-P9-C10 -122°	13.0

C=C[C@H](O)CC(=O)O:

conformer	shape	relative energy (kJ/mol)
1	C1-C2-C3-O4 -128°; C2-C3-O4-H13 179°; C2-C3-C5-C6 180°; C3-C5-C6-O7 -11°; C5-C6-O8-H16 179°; hydrogen bond O4-H···O7 2.08 Å	0.0
2	C1-C2-C3-O4 9°; C2-C3-O4-H13 57°; C2-C3-C5-C6 -67°; C3-C5-C6-O7 -7°; C5-C6-O8-H16 179°	6.5
3	C1-C2-C3-O4 -128°; C2-C3-O4-H13 54°; C2-C3-C5-C6 -73°; C3-C5-C6-O7 -24°; C5-C6-O8-H16 177°	6.5
4	C1-C2-C3-O4 -123°; C2-C3-O4-H13 63°; C2-C3-C5-C6 -172°; C3-C5-C6-O7 37°; C5-C6-O8-H16 -178°	6.9
5	C1-C2-C3-O4 -1°; C2-C3-O4-H13 -72°; C2-C3-C5-C6 53°; C3-C5-C6-O7 -123°; C5-C6-O8-H16 -178°	6.9

16
C=C[C@H](O)CC(=O)O conformer 1, 0.0 kJ/mol
C 0.266 -1.222 2.481
C -0.238 -0.223 1.763
C 0.354 0.257 0.477
O 0.526 1.659 0.584
C -0.569 -0.087 -0.690
C -0.023 0.383 -2.007
O 0.924 1.120 -2.152
O -0.717 -0.104 -3.048
H 1.167 -1.734 2.173
H -0.204 -1.550 3.396
H -1.132 0.298 2.088
H 1.320 -0.235 0.321
H 0.925 1.944 -0.245
H -1.540 0.391 -0.545
H -0.744 -1.161 -0.750
H -0.313 0.264 -3.845

16
C=C[C@H](O)CC(=O)O conformer 2, 6.5 kJ/mol
C 0.956 1.536 1.659
C 0.446 0.386 1.223
C 0.811 -0.260 -0.084
O 1.904 0.370 -0.728
C -0.329 -0.196 -1.089
C -1.515 -1.022 -0.687
O -1.565 -1.781 0.246
O -2.555 -0.833 -1.522
H 0.655 1.950 2.610
H 1.675 2.093 1.075
H -0.283 -0.153 1.815
H 1.037 -1.314 0.107
H 2.647 0.363 -0.121
H -0.644 0.836 -1.241
H 0.022 -0.565 -2.054
H -3.262 -1.410 -1.208

16
C=C[C@H](O)CC(=O)O conformer 3, 6.5 kJ/mol
C 0.147 0.438 2.224
C -0.616 -0.094 1.272
C -0.790 0.511 -0.086
O -2.172 0.645 -0.410
C -0.209 -0.370 -1.177
C 1.293 -0.363 -1.176
O 1.992 0.510 -0.731
O 1.797 -1.461 -1.774
H 0.697 1.352 2.048
H 0.255 -0.033 3.190
H -1.159 -1.018 1.446
H -0.291 1.482 -0.115
H -2.591 1.137 0.299
H -0.537 0.008 -2.147
H -0.575 -1.392 -1.092
H 2.757 -1.352 -1.771

16
C=C[C@H](O)CC(=O)O conformer 4, 6.9 kJ/mol
C -2.642 0.139 0.687
C -1.583 0.657 0.068
C -0.172 0.276 0.392
O 0.590 1.424 0.759
C 0.545 -0.312 -0.806
C 1.893 -0.858 -0.417
O 2.141 -1.422 0.616
O 2.809 -0.682 -1.389
H -3.649 0.435 0.433
H -2.523 -0.604 1.465
H -1.707 1.408 -0.705
H -0.164 -0.459 1.201
H 0.210 1.788 1.562
H 0.660 0.439 -1.585
H -0.034 -1.141 -1.214
H 3.625 -1.088 -1.067

O=C[C@H](/C=C/c1ccccc1)c1ccc(F)cc1:

conformer	shape	relative energy (kJ/mol)
1	O1-C2-C3-C4 2°; C2-C3-C4-C5 -137°; C4-C5-C6-C7 -12°; C2-C3-C12-C13 -127°	0.0
2	O1-C2-C3-C4 12°; C2-C3-C4-C5 127°; C4-C5-C6-C7 -162°; C2-C3-C12-C13 58°	2.1
3	O1-C2-C3-C4 -125°; C2-C3-C4-C5 120°; C4-C5-C6-C7 -9°; C2-C3-C12-C13 -49°	2.1
4	O1-C2-C3-C4 13°; C2-C3-C4-C5 126°; C4-C5-C6-C7 -8°; C2-C3-C12-C13 56°	2.2